# Geometry (calculated, isolated molecules, Å, at the energy minimum)

## CC(=O)c1nnc(CC[C@H]2Cc3cnoc3CCO2)[nH]1, C13H16N4O3

36
CC(=O)c1nnc(CC[C@H]2Cc3cnoc3CCO2)[nH]1 C13H16N4O3
O -0.472 -1.615 0.176
H -2.968 0.501 0.668
H -0.544 0.388 0.639
H 2.677 -2.188 1.254
H 1.246 -2.161 -0.719
N 1.763 -0.473 4.585
C 1.274 -1.391 2.612
C -2.528 -0.316 -1.275
C -1.114 -0.528 0.842
C 0.946 -1.575 0.151
C 2.140 3.071 -3.352
C -2.509 -0.398 0.254
C -1.195 -0.737 2.350
C 1.624 1.701 -3.042
H 2.184 3.655 -2.433
C 0.516 -0.224 4.282
H -3.528 -0.048 -1.612
H -1.746 -1.664 2.531
N -1.757 2.002 -1.825
H 1.287 -0.544 0.008
H -3.112 -1.253 0.567
N -0.325 0.401 -2.233
H -1.789 0.074 2.775
H 0.115 -0.500 -2.303
H 1.260 -3.202 1.506
C 0.243 1.597 -2.539
C 0.134 -0.781 3.031
N -0.602 2.573 -2.303
C -1.571 0.698 -1.790
H -0.079 0.355 4.969
O 2.277 0.681 -3.169
H 1.453 3.587 -4.019
O 2.255 -1.220 3.517
H -2.277 -1.287 -1.698
H 3.128 2.990 -3.794
C 1.595 -2.170 1.389

Rotational constants (GHz): 0.532, 0.207, 0.177

## Clc1cnc(/N=N/[C@H]2NS[C@H]3CCCC[C@@H]23)nc1, C11H14ClN5S

32
Clc1cnc(/N=N/[C@H]2NS[C@H]3CCCC[C@@H]23)nc1 C11H14ClN5S
H -4.496 1.938 4.001
H 1.776 1.370 -2.639
N -1.029 0.111 2.027
H -0.010 0.023 -1.571
N -1.826 2.211 1.296
H 2.134 -2.894 -0.183
H 1.357 -0.949 -3.439
C -2.698 3.206 1.449
N -2.862 1.045 3.104
C 0.050 -1.399 0.763
C -3.745 2.031 3.228
H 2.952 0.764 -1.484
C 0.907 0.246 -1.024
N -0.598 -2.556 0.139
C -3.699 3.150 2.407
S 0.096 -2.869 -1.402
H 2.782 -2.811 -2.617
C 1.690 -2.175 -0.877
C -1.973 1.185 2.127
N -0.953 -0.330 0.869
C 2.269 -0.719 -2.885
H 2.056 -0.618 0.571
H -2.600 4.063 0.796
C 2.030 0.510 -2.018
H -0.464 -3.366 0.728
C 1.247 -0.925 -0.098
H 0.373 -1.667 1.770
H 3.054 -0.530 -3.619
Cl -4.829 4.433 2.590
C 2.666 -1.907 -2.017
H 0.701 1.132 -0.424
H 3.642 -1.703 -1.569

Rotational constants (GHz): 0.916, 0.135, 0.125

## Clc1cnc(/N=N/[C@H]2NS[C@@H]3CCCC[C@H]23)nc1, C11H14ClN5S

32
Clc1cnc(/N=N/[C@H]2NS[C@@H]3CCCC[C@H]23)nc1 C11H14ClN5S
H -1.068 1.226 1.255
C -0.849 -1.693 -4.181
H -0.187 3.495 2.939
H -0.279 -1.240 -4.982
C 0.299 2.862 0.922
Cl -2.203 -3.096 -6.063
H -0.554 1.379 -0.412
N 1.469 -1.806 1.596
H 1.591 0.456 0.010
C -1.293 -1.896 -1.983
H 0.004 1.166 3.352
N 0.149 -1.528 -0.335
C 0.907 0.443 0.863
S 2.050 -0.870 2.911
C 0.410 -1.008 1.001
C -0.210 1.457 0.619
C 0.934 1.669 3.083
H -0.436 3.608 0.622
N -1.056 -1.492 -0.629
H 1.503 3.679 2.527
H 1.485 1.816 4.013
H 2.206 -1.921 0.907
C -1.844 -2.621 -4.451
N -2.292 -2.760 -2.128
H -0.481 -1.060 1.630
C 0.642 3.019 2.415
H -3.347 -3.858 -3.525
N -0.560 -1.327 -2.934
H 1.189 3.042 0.314
C -2.553 -3.139 -3.375
C 1.714 0.762 2.143
H 2.660 1.234 1.878

Rotational constants (GHz): 0.901, 0.131, 0.120

## Clc1cnc(/N=N/[C@H]2NS[C@@H]3CCCC[C@@H]23)nc1, C11H14ClN5S

32
Clc1cnc(/N=N/[C@H]2NS[C@@H]3CCCC[C@@H]23)nc1 C11H14ClN5S
H 0.710 3.326 -2.036
H -1.969 2.010 -1.367
N 1.148 -1.686 0.291
C 0.685 1.298 -1.357
Cl -2.539 -5.970 1.496
C -1.259 2.837 -1.279
C 0.215 -2.719 0.626
C -1.914 -3.403 0.889
H 0.339 -5.876 1.307
H 0.024 0.426 -1.405
H -1.925 3.321 0.716
H -2.973 -3.184 0.887
C -0.079 -4.896 1.116
C 0.993 1.621 0.101
H 2.844 -0.842 -0.595
H -0.932 1.052 0.875
C -0.281 1.928 0.873
N -1.075 -2.402 0.629
H 1.636 2.508 0.103
H -1.729 3.708 -1.737
N 2.833 0.166 -0.468
C -1.450 -4.684 1.154
C 0.020 2.479 -2.040
S 2.318 0.863 -1.986
H -0.209 2.247 -3.081
H -0.052 2.160 1.915
C 1.867 0.460 0.580
H 2.372 0.710 1.516
N 0.766 -3.909 0.830
C -0.988 3.106 0.201
H -0.363 3.999 0.294
N 0.967 -0.654 0.950

Rotational constants (GHz): 0.712, 0.158, 0.142

## N[C@H](NC(=O)c1ccccc1)C(F)(F)F, C9H9F3N2O

24
N[C@H](NC(=O)c1ccccc1)C(F)(F)F C9H9F3N2O
C -2.633 -2.022 1.532
H 1.379 0.226 0.007
F 3.349 1.701 -0.476
N 0.722 0.715 -0.577
C 2.581 1.855 -1.572
C -0.611 0.462 -0.425
H -3.620 -2.081 1.968
H 1.378 3.048 0.531
O -1.454 1.232 -0.856
C 1.118 1.976 -1.176
F 3.010 2.925 -2.220
H 0.540 2.096 -2.090
F 2.791 0.791 -2.349
C -0.486 -3.021 1.087
H 0.883 -1.843 -0.059
H -2.056 -3.984 2.187
H -2.915 -0.040 0.729
C -0.093 -1.875 0.407
C -0.970 -0.796 0.292
H 0.192 -3.859 1.167
C -1.753 -3.093 1.656
H -0.048 3.309 -0.236
N 0.941 3.156 -0.375
C -2.246 -0.879 0.847

Rotational constants (GHz): 1.430, 0.286, 0.256

## CS(=O)(=O)C/C=C/CCN, C6H13NO2S

23
CS(=O)(=O)C/C=C/CCN C6H13NO2S
H 0.576 -3.313 -0.151
H 1.740 -2.556 1.903
H 2.016 -0.310 2.335
C 1.562 -1.857 1.087
O 1.027 1.765 -0.737
O -0.668 3.213 -1.832
C -1.123 2.343 0.585
C -1.164 0.652 -1.651
H -2.187 2.509 0.438
H -0.657 0.508 -2.606
H -1.737 -0.623 0.061
C -1.012 -0.516 -0.738
S -0.349 2.102 -0.984
C 0.351 -2.336 0.281
H -0.658 3.232 1.005
H -2.197 0.940 -1.838
H 1.354 0.171 0.933
H 2.447 -1.879 0.441
H 0.772 -1.206 -1.571
H -0.502 -2.442 0.952
C 0.035 -1.340 -0.784
H -0.926 1.479 1.214
N 1.301 -0.537 1.658

Rotational constants (GHz): 2.155, 0.676, 0.603